## Electron affinities of radicals (calculated, isolated molecules, 298.15 K, from a machine-learned potential, ±0.03 eV)

radical	anion	electron affinity (eV)
CCP(CC)c1cc(C=NO)c(N[NH])c(NO)c1F	CCP(CC)c1cc(C=NO)c(N[NH-])c(NO)c1F	1.552
CCP(CC)c1cc(C=NO)c(NN)c(N[O])c1F	CCP(CC)c1cc(C=NO)c(NN)c(N[O-])c1F	1.684
CCSC12CCCOC1CCC([N]Cc1cccc3sccc13)N2	CCSC12CCCOC1CCC([N-]Cc1cccc3sccc13)N2	1.770
CCP(CC)c1cc(C=NO)c(NN)c([N]O)c1F	CCP(CC)c1cc(C=NO)c(NN)c([N-]O)c1F	1.966
CCP(CC)c1cc(C=NO)c([N]N)c(NO)c1F	CCP(CC)c1cc(C=NO)c([N-]N)c(NO)c1F	2.058
CCS[C](OCP(C)c1n[nH]nc1Oc1nncs1)C(=O)OC	CCS[C-](OCP(C)c1n[nH]nc1Oc1nncs1)C(=O)OC	2.135
CCP(CC)c1cc(C=N[O])c(NN)c(NO)c1F	CCP(CC)c1cc(C=N[O-])c(NN)c(NO)c1F	2.528
CCP(C)c1ccc(O)cc1[S]	CCP(C)c1ccc(O)cc1[S-]	2.653
CCP(C)c1ccc([O])cc1S	CCP(C)c1ccc([O-])cc1S	2.700
CCP(C)c1nonc1C(=O)c1ccc([O])cn1	CCP(C)c1nonc1C(=O)c1ccc([O-])cn1	3.617
CCP(C)C1=N[N]N=N1	CCP(C)c1nn[n-]n1	3.741
CCSC(OCP(C)C1=N[N]N=C1Oc1nncs1)C(=O)OC	CCSC(OCP(C)c1n[n-]nc1Oc1nncs1)C(=O)OC	3.877